Bond dissociation enthalpy by substituent, computed (gas phase, 298.15 K, from a machine-learned potential, ±0.5 kcal/mol):

substituent	molecule	product	bond dissociation enthalpy (kcal/mol)
trimethylsilyl	C[Si](C)(C)CN(C=O)CC(F)(F)F	C[Si](C)(C)C[N]C=O + [CH2]C(F)(F)F	86.7
silyl	O=CN(C[SiH3])CC(F)(F)F	O=C[N]C[SiH3] + [CH2]C(F)(F)F	87.8
mercapto	O=CN(CS)CC(F)(F)F	O=C[N]CS + [CH2]C(F)(F)F	93.4
H	CN(C=O)CC(F)(F)F	C[N]C=O + [CH2]C(F)(F)F	93.5
carboxymethyl	O=CN(CCC(=O)O)CC(F)(F)F	O=C[N]CCC(=O)O + [CH2]C(F)(F)F	93.9
hydroxy	O=CN(CO)CC(F)(F)F	O=C[N]CO + [CH2]C(F)(F)F	94.1
oxiranyl	O=CN(CC1CO1)CC(F)(F)F	O=C[N]CC1CO1 + [CH2]C(F)(F)F	95.2

substituent	molecule	product	bond dissociation enthalpy (kcal/mol)
fluoro	CC(C)C(O)C(=O)OCF	CC(C)C(O)[C]=O + [O]CF	95.9
chloro	CC(C)C(O)C(=O)OCCl	CC(C)C(O)[C]=O + [O]CCl	96.3
acetoxy	CC(=O)OCOC(=O)C(O)C(C)C	CC(=O)OC[O] + CC(C)C(O)[C]=O	97.8
bromo	CC(C)C(O)C(=O)OCBr	CC(C)C(O)[C]=O + [O]CBr	97.9
methylthio	CSCOC(=O)C(O)C(C)C	CSC[O] + CC(C)C(O)[C]=O	98.4
methoxy	COCOC(=O)C(O)C(C)C	COC[O] + CC(C)C(O)[C]=O	98.8
carbamoyl	CC(C)C(O)C(=O)OCC(N)=O	CC(C)C(O)[C]=O + NC(=O)C[O]	99.3
nitro	CC(C)C(O)C(=O)OC[N+](=O)[O-]	CC(C)C(O)[C]=O + [O]C[N+](=O)[O-]	100.0
hydroxy	CC(C)C(O)C(=O)OCO	CC(C)C(O)[C]=O + [O]CO	100.6
trifluoromethyl	CC(C)C(O)C(=O)OCC(F)(F)F	CC(C)C(O)[C]=O + [O]CC(F)(F)F	101.0
hydroxymethyl	CC(C)C(O)C(=O)OCCO	CC(C)C(O)[C]=O + [O]CCO	101.0
acetyl	CC(=O)COC(=O)C(O)C(C)C	CC(=O)C[O] + CC(C)C(O)[C]=O	101.0
methylsulfonyl	CC(C)C(O)C(=O)OCS(C)(=O)=O	CC(C)C(O)[C]=O + CS(=O)(=O)C[O]	101.0
mercapto	CC(C)C(O)C(=O)OCS	CC(C)C(O)[C]=O + [O]CS	101.1
amino	CC(C)C(O)C(=O)OCN	CC(C)C(O)[C]=O + NC[O]	101.1
cyano	CC(C)C(O)C(=O)OCC#N	CC(C)C(O)[C]=O + N#CC[O]	101.4
formyl	CC(C)C(O)C(=O)OCC=O	CC(C)C(O)[C]=O + [O]CC=O	101.6
tert-butyl	CC(C)C(O)C(=O)OCC(C)(C)C	CC(C)C(O)[C]=O + CC(C)(C)C[O]	101.7
ethynyl	C#CCOC(=O)C(O)C(C)C	C#CC[O] + CC(C)C(O)[C]=O	101.7
aminomethyl	CC(C)C(O)C(=O)OCCN	CC(C)C(O)[C]=O + NCC[O]	101.8
H	COC(=O)C(O)C(C)C	C[O] + CC(C)C(O)[C]=O	101.9
vinyl	C=CCOC(=O)C(O)C(C)C	C=CC[O] + CC(C)C(O)[C]=O	102.0
methyl	CCOC(=O)C(O)C(C)C	CC[O] + CC(C)C(O)[C]=O	102.0
dimethylamino	CC(C)C(O)C(=O)OCN(C)C	CC(C)C(O)[C]=O + CN(C)C[O]	102.1
ethyl	CCCOC(=O)C(O)C(C)C	CCC[O] + CC(C)C(O)[C]=O	102.1
cyclopropyl	CC(C)C(O)C(=O)OCC1CC1	CC(C)C(O)[C]=O + [O]CC1CC1	102.2
isopropyl	CC(C)COC(=O)C(O)C(C)C	CC(C)C[O] + CC(C)C(O)[C]=O	102.3
phenyl	CC(C)C(O)C(=O)OCc1ccccc1	CC(C)C(O)[C]=O + [O]Cc1ccccc1	102.6
carboxy	CC(C)C(O)C(=O)OCC(=O)O	CC(C)C(O)[C]=O + [O]CC(=O)O	102.7
acetamido	CC(=O)NCOC(=O)C(O)C(C)C	CC(=O)NC[O] + CC(C)C(O)[C]=O	102.9
benzyl	CC(C)C(O)C(=O)OCCc1ccccc1	CC(C)C(O)[C]=O + [O]CCc1ccccc1	103.2
methoxycarbonyl	COC(=O)COC(=O)C(O)C(C)C	COC(=O)C[O] + CC(C)C(O)[C]=O	103.7

substituent	molecule	product	bond dissociation enthalpy (kcal/mol)
dimethylamino	C#Cc1ccc(N(C)C)cc1	C#Cc1[c]cc(N(C)C)cc1 + [H]	113.4
tert-butyl	C#Cc1ccc(C(C)(C)C)cc1	C#Cc1[c]cc(C(C)(C)C)cc1 + [H]	113.6
methylthio	C#Cc1ccc(SC)cc1	C#Cc1[c]cc(SC)cc1 + [H]	113.7
ethyl	C#Cc1ccc(CC)cc1	C#Cc1[c]cc(CC)cc1 + [H]	113.8
methyl	(4-methylphenyl)acetylene (C#Cc1ccc(C)cc1)	C#Cc1[c]cc(C)cc1 + [H]	113.8
benzyl	C#Cc1ccc(Cc2ccccc2)cc1	C#Cc1[c]cc(Cc2ccccc2)cc1 + [H]	113.8
acetamido	C#Cc1ccc(NC(C)=O)cc1	C#Cc1[c]cc(NC(C)=O)cc1 + [H]	113.9
methylperoxy	C#Cc1ccc(OOC)cc1	C#Cc1[c]cc(OOC)cc1 + [H]	113.9
hydroxy	C#Cc1ccc(O)cc1	C#Cc1[c]cc(O)cc1 + [H]	114.0
dimethoxyphosphoryloxy	C#Cc1ccc(OP(=O)(OC)OC)cc1	C#Cc1[c]cc(OP(=O)(OC)OC)cc1 + [H]	114.0
hydroperoxy	C#Cc1ccc(OO)cc1	C#Cc1[c]cc(OO)cc1 + [H]	114.1
dimethoxyphosphoryl	C#Cc1ccc(P(=O)(OC)OC)cc1	C#Cc1[c]cc(P(=O)(OC)OC)cc1 + [H]	114.1
ethynyl	C#Cc1ccc(C#C)cc1	C#Cc1[c]cc(C#C)cc1 + [H]	114.2
fluoro	(4-fluorophenyl)acetylene (C#Cc1ccc(F)cc1)	C#Cc1[c]cc(F)cc1 + [H]	114.3
trifluoromethoxy	C#Cc1ccc(OC(F)(F)F)cc1	C#Cc1[c]cc(OC(F)(F)F)cc1 + [H]	114.3
methylsulfonyl	C#Cc1ccc(S(C)(=O)=O)cc1	C#Cc1[c]cc(S(C)(=O)=O)cc1 + [H]	114.5
sulfooxy	C#Cc1ccc(OS(=O)(=O)O)cc1	C#Cc1[c]cc(OS(=O)(=O)O)cc1 + [H]	114.6
peroxycarboxy	C#Cc1ccc(C(=O)OO)cc1	C#Cc1[c]cc(C(=O)OO)cc1 + [H]	114.6